**Proton affinities, calculated (gas phase, 298.15 K, ±2 kJ/mol)**

**C=CC(SC#N)C(C)C**

| ion formed | atom | proton affinity (kJ/mol) |
| --- | --- | --- |
| C=CC(SC#[NH+])C(C)C | N | 828.8 |
| C=CC([SH+]C#N)C(C)C | S | 732.4 |

**CCCNC(=O)NCS**

| ion formed | atom | proton affinity (kJ/mol) |
| --- | --- | --- |
| CCCNC(=[OH+])NCS | O | 905.7 |

**OB(O)C=CCS**

| ion formed | atom | proton affinity (kJ/mol) |
| --- | --- | --- |
| OB(O)C=CC[SH2+] | S | 822.9 |
| OB([OH2+])C=CCS | O | 774.2 |

**CC#CC1CCCC1=O**

| ion formed | atom | proton affinity (kJ/mol) |
| --- | --- | --- |
| CC#CC1CCCC1=[OH+] | O | 850.4 |

**C#CC(C(=O)O)C(=O)O**

| ion formed | atom | proton affinity (kJ/mol) |
| --- | --- | --- |
| C#CC(C(=O)O)C(O)=[OH+] | O | 828.3 |

**COC(=O)c1nncs1**

| ion formed | atom | proton affinity (kJ/mol) |
| --- | --- | --- |
| COC(=O)c1[nH+]ncs1 | N | 883.7 |
| COC(=O)c1n[nH+]cs1 | N | 875.3 |
| COC(=[OH+])c1nncs1 | O | 825.4 |
| C[OH+]C(=O)c1nncs1 | O | 753.6 |

**CCCc1ccns1**

| ion formed | atom | proton affinity (kJ/mol) |
| --- | --- | --- |
| CCCc1cc[nH+]s1 | N | 906.6 |